Conformers (calculated, gas phase, atoms numbered as in the SMILES, hydrogens last, machine-learned potential, ±0.4 kJ/mol)

C#CN1CC[C@@H]2C[C@@H](C(=O)N[C@H]3CCN[C@H]3C)C[C@@H](O)[C@@H]21:

conformer  shape                                                                                                                                                                                     relative energy (kJ/mol)
1          C7-C8-C9-O10 88°; C8-C9-N11-C12 173°; C9-N11-C12-C13 149°; C18-C19-O20-H45 42°; C5 on C6 equatorial; C9 on C8 axial; O20 on C19 axial; N3 on C21 axial; hydrogen bond O20-H···O10 1.75 Å  0.00
2          C7-C8-C9-O10 83°; C8-C9-N11-C12 172°; C9-N11-C12-C13 146°; C18-C19-O20-H45 -8°; hydrogen bond O20-H···O10 1.86 Å                                                                          4.11
3          C7-C8-C9-O10 -5°; C8-C9-N11-C12 -173°; C9-N11-C12-C13 79°; C18-C19-O20-H45 177°; C5 on C6 equatorial; C9 on C8 axial; O20 on C19 axial; N3 on C21 axial                                   11.50
4          C7-C8-C9-O10 -13°; C8-C9-N11-C12 167°; C9-N11-C12-C13 153°; C18-C19-O20-H45 -12°; C5 on C6 equatorial; C9 on C8 axial; O20 on C19 axial; N3 on C21 axial                                  14.63

C#CN1CC[C@@H]2C[C@H](C(=O)N[C@@H]3CCN[C@@H]3C)C[C@@H](O)[C@H]21:

conformer  shape                                                                                                                                                                                                 relative energy (kJ/mol)
1          C7-C8-C9-O10 -50°; C8-C9-N11-C12 172°; C9-N11-C12-C13 -85°; C18-C19-O20-H45 166°; C5 on C6 equatorial; C9 on C8 equatorial; O20 on C19 axial; N3 on C21 equatorial                                    0.00
2          C7-C8-C9-O10 -41°; C8-C9-N11-C12 169°; C9-N11-C12-C13 -80°; C18-C19-O20-H45 166°; C5 on C6 equatorial; C9 on C8 equatorial; O20 on C19 axial; N3 on C21 equatorial                                    0.46
3          C7-C8-C9-O10 -68°; C8-C9-N11-C12 177°; C9-N11-C12-C13 -154°; C18-C19-O20-H45 168°; C5 on C6 equatorial; C9 on C8 equatorial; O20 on C19 axial; N3 on C21 equatorial                                   4.07
4          C7-C8-C9-O10 -51°; C8-C9-N11-C12 179°; C9-N11-C12-C13 -166°; C18-C19-O20-H45 -173°; C5 on C6 equatorial; C9 on C8 equatorial; O20 on C19 axial; N3 on C21 equatorial                                  11.66
5          C7-C8-C9-O10 111°; C8-C9-N11-C12 -177°; C9-N11-C12-C13 56°; C18-C19-O20-H45 167°; C5 on C6 equatorial; C9 on C8 equatorial; O20 on C19 axial; N3 on C21 equatorial; hydrogen bond N15-H···O10 2.20 Å  13.12

CN(C)C[P@@H]CC(=O)O:

conformer  shape                                                                                                                      relative energy (kJ/mol)
1          C1-N2-C4-P5 -162°; N2-C4-P5-C6 71°; C4-P5-C6-C7 -94°; P5-C6-C7-O8 -121°; C6-C7-O9-H21 -6°; hydrogen bond O9-H···N2 1.76 Å  0.00
2          C1-N2-C4-P5 79°; N2-C4-P5-C6 87°; C4-P5-C6-C7 -54°; P5-C6-C7-O8 104°; C6-C7-O9-H21 176°                                    9.14
3          C1-N2-C4-P5 -163°; N2-C4-P5-C6 72°; C4-P5-C6-C7 58°; P5-C6-C7-O8 13°; C6-C7-O9-H21 -178°                                   9.70
4          C1-N2-C4-P5 69°; N2-C4-P5-C6 64°; C4-P5-C6-C7 -79°; P5-C6-C7-O8 -42°; C6-C7-O9-H21 179°                                    11.36

CC(=O)O[C@@H]1C[C@@H](C(=O)O)CO1:

conformer  shape                                                                       relative energy (kJ/mol)
1          C1-C2-O4-C5 -176°; C2-O4-C5-C6 -161°; C6-C7-C8-O9 10°; C7-C8-O10-H20 -178°  0.00
2          C1-C2-O4-C5 -176°; C2-O4-C5-C6 -161°; C6-C7-C8-O9 -3°; C7-C8-O10-H20 -180°  0.46
3          C1-C2-O4-C5 -177°; C2-O4-C5-C6 -83°; C6-C7-C8-O9 97°; C7-C8-O10-H20 177°    0.62
4          C1-C2-O4-C5 -178°; C2-O4-C5-C6 -84°; C6-C7-C8-O9 15°; C7-C8-O10-H20 -177°   1.01
5          C1-C2-O4-C5 179°; C2-O4-C5-C6 54°; C6-C7-C8-O9 8°; C7-C8-O10-H20 -178°      4.61